Isomers (computed, isolated molecules, 298.15 K)

C13H13N (±0.2 kcal/mol)

isomer: relative enthalpy (kcal/mol)
CC#C/C=C/C=C\c1ccc(N)cc1: 2.9
CC#C/C=C\C=C\c1ccc(N)cc1: 0.0
CC#C/C=C\C=C/c1ccc(N)cc1: 2.8
CC#C/C=C/C=C/c1ccc(N)cc1: 0.4

C8H8ClNO2 (±0.5 kcal/mol)

O=C(O)N(CCl)c1ccccc1: 0.0
O=C1N[C@@H](c2ccco2)[C@@H]1CCl: 36.6
O=C(O)N(Cl)Cc1ccccc1: 25.7
CN(C(=O)O)c1ccc(Cl)cc1: 1.0
O=C1N[C@@H](CCl)[C@H]1c1ccco1: 35.3

C12H11N3 (±0.7 kcal/mol)

Cc1ccc(-c2cc(CC#N)[nH]n2)cc1: 7.6
Nc1cc(/C=N/c2ccccc2)ccn1: 0.0
c1cc(-c2nccc(C3CC3)n2)ccn1: 14.6

C13H24O4S (±0.3 kcal/mol)

CC[C@@](C)(C(=O)OC)[C@@H]1CCC[C@H](S(C)(=O)=O)C1: 0.0
CC[C@@](C)(C(=O)OC)[C@@H]1CCC[C@@H](S(C)(=O)=O)C1: 1.5
CC[C@@](C)(C(=O)OC)[C@H]1CCC[C@@H](S(C)(=O)=O)C1: 0.1
CC[C@@](C)(C(=O)OC)[C@H]1CCC[C@H](S(C)(=O)=O)C1: 0.9

C9H9NO3 (±0.6 kcal/mol)

O=CC[C@@H](N=O)Oc1ccccc1: 70.4
O=C(O)c1ccccc1C/C=N\O: 24.0
CC(=O)Oc1ccncc1C(C)=O: 0.0
N#CCC(O)(O)Oc1ccccc1: 4.8
COC(=O)c1cccnc1[C@@H]1CO1: 31.7

C8H11NO2S (±0.2 kcal/mol)

C=CC[C@@H]1C(=O)NC(=O)[C@H]1SC: 0.0
C=CC[C@@H]1C(=O)NC(=O)[C@@H]1SC: 1.4

C7H14O4Si (±0.5 kcal/mol)

CC(=O)OOC(=O)C[Si](C)(C)C: 21.6
COC(=O)C[C@@H](C)OC(=O)C[SiH3]: 0.0

C11H17N3O4S2 (±0.3 kcal/mol)

O=S(=O)(N[C@@H]1CCC[C@@H]1CO)[C@@H]1CCOc2nsnc21: 0.7
O=S(=O)(N[C@@H]1CCC[C@H]1CO)[C@@H]1CCOc2nsnc21: 3.5
O=S(=O)(N[C@@H]1CCC[C@H]1CO)[C@H]1CCOc2nsnc21: 0.0
O=S(=O)(N[C@@H]1CCC[C@@H]1CO)[C@H]1CCOc2nsnc21: 3.4